Relaxed molecules, computed positions (Å). Atoms in the order of the SMILES, hydrogens last

atom x y z
C1 -0.761 2.242 0.348
C2 -0.731 1.170 -0.200
C3 -0.686 -0.134 -0.854
C4 0.303 -1.098 -0.252
C5 1.075 -0.810 0.787
Br6 2.297 -2.050 1.503
H7 -0.797 3.192 0.823
H8 -0.448 0.004 -1.911
H9 -1.681 -0.584 -0.824
H10 0.363 -2.073 -0.717
H11 1.066 0.141 1.296

Bonds of each atom but hydrogen, with their lengths:
C1: C2 1.204, H7 1.063
C2: C1 1.204, C3 1.460
C3: C2 1.460, C4 1.507, H8 1.092, H9 1.092
C4: C3 1.507, C5 1.326, H10 1.082
C5: C4 1.326, Br6 1.882, H11 1.079
Br6: C5 1.882

Double bond: C4=C5
Triple bond: C1#C2

SMILES: C#CC/C=C/Br

atom x y z
C1 -4.038 2.144 -0.011
C2 -3.217 1.121 0.260
C3 -1.775 1.281 0.247
C4 -0.849 0.332 0.494
C5 -1.244 -1.064 0.851
O6 -2.127 -1.326 1.639
C7 -0.467 -2.183 0.179
O8 -0.155 -1.807 -1.136
C9 0.849 -2.625 -1.695
C10 0.597 0.625 0.397
C11 1.117 1.374 -0.661
C12 2.475 1.659 -0.726
C13 3.337 1.193 0.263
C14 2.832 0.444 1.318
C15 1.471 0.162 1.383
H16 -5.110 2.022 -0.006
H17 -3.648 3.128 -0.241
H18 -3.622 0.150 0.506
H19 -1.415 2.274 -0.008
H20 0.448 -2.363 0.760
H21 -1.077 -3.089 0.212
H22 1.011 -2.283 -2.713
H23 1.780 -2.535 -1.128
H24 0.542 -3.675 -1.711
H25 0.453 1.710 -1.446
H26 2.863 2.235 -1.555
H27 4.394 1.412 0.209
H28 3.492 0.085 2.095
H29 1.081 -0.402 2.221

Bonds of each atom but hydrogen, with their lengths:
C1: C2 1.339, H16 1.079, H17 1.083
C2: C1 1.339, C3 1.451, H18 1.080
C3: C2 1.451, C4 1.349, H19 1.087
C4: C3 1.349, C5 1.494, C10 1.479
C5: C4 1.494, O6 1.212, C7 1.519
O6: C5 1.212
C7: C5 1.519, O8 1.403, H20 1.099, H21 1.093
O8: C7 1.403, C9 1.411
C9: O8 1.411, H22 1.086, H23 1.094, H24 1.094
C10: C4 1.479, C11 1.397, C15 1.397
C11: C10 1.397, C12 1.389, H25 1.082
C12: C11 1.389, C13 1.392, H26 1.081
C13: C12 1.392, C14 1.389, H27 1.081
C14: C13 1.389, C15 1.391, H28 1.081
C15: C10 1.397, C14 1.391, H29 1.083

Double bonds: C1=C2, C3=C4, C5=O6
Aromatic bonds: C10:C11, C10:C15, C11:C12, C12:C13, C13:C14, C14:C15

SMILES: C=C/C=C(\C(=O)COC)c1ccccc1

atom x y z
C1 -2.505 -2.126 0.920
O2 -1.110 -2.069 0.672
C3 -0.718 -0.863 0.110
O4 -1.287 -0.747 -1.174
C5 0.785 -0.901 0.053
C6 1.587 0.145 -0.194
C7 1.084 1.499 -0.468
O8 -0.072 1.760 -0.756
C9 2.055 2.662 -0.407
F10 3.322 2.274 -0.030
H11 -2.812 -1.301 1.570
H12 -3.070 -2.079 -0.009
H13 -2.693 -3.070 1.421
H14 -1.059 -0.025 0.733
H15 -1.171 0.180 -1.417
H16 1.222 -1.873 0.239
H17 2.658 0.018 -0.180
H18 2.107 3.124 -1.393
H19 1.678 3.389 0.311

Bonds of each atom but hydrogen, with their lengths:
C1: O2 1.418, H11 1.094, H12 1.088, H13 1.085
O2: C1 1.418, C3 1.387
C3: O2 1.387, O4 1.409, C5 1.505, H14 1.098
O4: C3 1.409, H15 0.965
C5: C3 1.505, C6 1.341, H16 1.082
C6: C5 1.341, C7 1.470, H17 1.079
C7: C6 1.470, O8 1.220, C9 1.516
O8: C7 1.220
C9: C7 1.516, F10 1.378, H18 1.090, H19 1.089
F10: C9 1.378

Double bonds: C5=C6, C7=O8

SMILES: CO[C@H](O)/C=C\C(=O)CF

atom x y z
C1 -1.134 1.640 0.605
C2 -0.719 0.370 0.519
C3 -1.680 -0.747 0.209
Si4 1.082 -0.038 0.755
C5 1.748 -0.837 -0.805
S6 1.552 0.232 -2.260
H7 -0.450 2.451 0.819
H8 -2.178 1.904 0.467
H9 -2.697 -0.373 0.094
H10 -1.399 -1.259 -0.715
H11 -1.676 -1.498 1.001
H12 1.834 1.197 1.048
H13 1.239 -1.004 1.867
H14 1.285 -1.808 -0.982
H15 2.821 -1.002 -0.697
H16 0.374 0.772 -1.921

Bonds of each atom but hydrogen, with their lengths:
C1: C2 1.339, H7 1.082, H8 1.086
C2: C1 1.339, C3 1.506, Si4 1.862
C3: C2 1.506, H9 1.090, H10 1.093, H11 1.091
Si4: C2 1.862, C5 1.875, H12 1.475, H13 1.481
C5: Si4 1.875, S6 1.816, H14 1.090, H15 1.091
S6: C5 1.816, H16 1.339

Double bond: C1=C2

SMILES: C=C(C)[SiH2]CS

atom x y z
C1 -2.712 -1.904 -2.623
C2 -2.714 -0.812 -1.864
C3 -1.700 -0.574 -0.797
O4 -2.311 -0.057 0.310
C5 -1.532 -0.177 1.527
C6 -0.259 0.584 1.476
C7 0.918 -0.056 1.362
N8 2.170 0.504 1.278
C9 3.145 -0.248 0.508
C10 2.227 1.937 1.081
N11 -0.670 0.423 -1.391
O12 -0.953 1.603 -1.383
O13 0.340 -0.070 -1.871
H14 -1.966 -2.677 -2.491
H15 -3.451 -2.050 -3.395
H16 -3.449 -0.026 -1.983
H17 -1.087 -1.454 -0.595
H18 -1.339 -1.239 1.708
H19 -2.212 0.190 2.293
H20 -0.322 1.662 1.444
H21 0.928 -1.141 1.350
H22 3.076 -1.302 0.769
H23 4.146 0.102 0.751
H24 2.985 -0.145 -0.572
H25 3.269 2.251 1.084
H26 1.766 2.239 0.133
H27 1.712 2.442 1.896

Bonds of each atom but hydrogen, with their lengths:
C1: C2 1.330, H14 1.082, H15 1.079
C2: C1 1.330, C3 1.491, H16 1.083
C3: C2 1.491, O4 1.366, N11 1.552, H17 1.091
O4: C3 1.366, C5 1.450
C5: O4 1.450, C6 1.484, H18 1.094, H19 1.088
C6: C5 1.484, C7 1.345, H20 1.080
C7: C6 1.345, N8 1.374, H21 1.085
N8: C7 1.374, C9 1.452, C10 1.448
C9: N8 1.452, H22 1.088, H23 1.088, H24 1.097
C10: N8 1.448, H25 1.088, H26 1.097, H27 1.088
N11: C3 1.552, O12 1.213, O13 1.222
O12: N11 1.213
O13: N11 1.222

Double bonds: C1=C2, C6=C7, N11=O12

SMILES: C=C[C@H](OC/C=C/N(C)C)[N+](=O)[O-]

atom x y z
C1 -1.258 -1.177 -1.985
N2 -1.398 -1.359 -0.552
C3 -2.724 -1.826 -0.194
Si4 -0.036 -1.859 0.373
C5 1.395 -0.702 0.124
Si6 1.095 1.117 0.476
C7 2.750 1.982 0.588
C8 0.089 1.901 -0.889
C9 0.186 1.310 2.098
H10 -0.262 -0.809 -2.230
H11 -1.427 -2.108 -2.540
H12 -1.980 -0.439 -2.346
H13 -3.477 -1.099 -0.513
H14 -2.970 -2.786 -0.666
H15 -2.804 -1.944 0.885
H16 0.407 -3.244 0.050
H17 -0.481 -1.861 1.782
H18 1.792 -0.814 -0.890
H19 2.190 -1.050 0.793
H20 3.320 1.859 -0.335
H21 3.350 1.577 1.405
H22 2.627 3.052 0.763
H23 -0.009 2.975 -0.713
H24 0.558 1.770 -1.866
H25 -0.912 1.471 -0.929
H26 -0.802 0.848 2.053
H27 0.732 0.848 2.922
H28 0.050 2.366 2.338

Bonds of each atom but hydrogen, with their lengths:
C1: N2 1.451, H10 1.090, H11 1.097, H12 1.094
N2: C1 1.451, C3 1.451, Si4 1.721
C3: N2 1.451, H13 1.094, H14 1.098, H15 1.088
Si4: N2 1.721, C5 1.857, H16 1.490, H17 1.478
C5: Si4 1.857, Si6 1.877, H18 1.095, H19 1.096
Si6: C5 1.877, C7 1.871, C8 1.868, C9 1.869
C7: Si6 1.871, H20 1.092, H21 1.092, H22 1.091
C8: Si6 1.868, H23 1.093, H24 1.092, H25 1.090
C9: Si6 1.869, H26 1.092, H27 1.091, H28 1.091

SMILES: CN(C)[SiH2]C[Si](C)(C)C

atom x y z
C1 -2.296 0.719 1.196
C2 -1.242 0.136 0.619
C3 0.117 0.757 0.690
O4 0.692 0.734 -0.623
C5 1.922 1.250 -0.736
C6 2.687 1.788 0.227
C7 4.003 2.294 -0.145
O8 4.784 2.799 0.632
N9 -1.227 -1.102 -0.037
C10 -2.276 -1.979 -0.175
C11 -1.978 -3.151 -1.078
O12 -3.351 -1.822 0.367
H13 -2.154 1.681 1.664
H14 -3.265 0.253 1.219
H15 0.771 0.189 1.358
H16 0.042 1.783 1.044
H17 2.273 1.194 -1.759
H18 2.389 1.874 1.260
H19 4.263 2.189 -1.215
H20 -0.407 -1.288 -0.586
H21 -2.686 -3.943 -0.864
H22 -0.961 -3.518 -0.947
H23 -2.100 -2.843 -2.116

Bonds of each atom but hydrogen, with their lengths:
C1: C2 1.336, H13 1.079, H14 1.075
C2: C1 1.336, C3 1.496, N9 1.401
C3: C2 1.496, O4 1.434, H15 1.094, H16 1.088
O4: C3 1.434, C5 1.339
C5: O4 1.339, C6 1.342, H17 1.083
C6: C5 1.342, C7 1.458, H18 1.079
C7: C6 1.458, O8 1.212, H19 1.106
O8: C7 1.212
N9: C2 1.401, C10 1.374, H20 1.004
C10: N9 1.374, C11 1.509, O12 1.214
C11: C10 1.509, H21 1.084, H22 1.089, H23 1.090
O12: C10 1.214

Double bonds: C1=C2, C5=C6, C7=O8, C10=O12

SMILES: C=C(CO/C=C/C=O)NC(C)=O

atom x y z
N1 1.447 -1.228 -2.032
C2 0.565 -1.122 -1.292
C3 -0.542 -0.910 -0.366
C4 -0.225 0.222 0.616
N5 0.168 1.482 0.070
O6 0.733 -0.241 1.475
F7 -1.407 0.456 1.292
H8 -0.736 -1.819 0.199
H9 -1.436 -0.647 -0.928
H10 0.955 1.368 -0.554
H11 -0.596 1.915 -0.430
H12 1.073 0.524 1.952

Bonds of each atom but hydrogen, with their lengths:
N1: C2 1.156
C2: N1 1.156, C3 1.459
C3: C2 1.459, C4 1.532, H8 1.088, H9 1.088
C4: C3 1.532, N5 1.428, O6 1.367, F7 1.382
N5: C4 1.428, H10 1.011, H11 1.011
O6: C4 1.367, H12 0.964
F7: C4 1.382

Triple bond: N1#C2

SMILES: N#CC[C@](N)(O)F